# Calculated enthalpies of homolysis (gas phase, 298.15 K, machine-learned potential, ±1.9 kJ/mol)

## Oc1cnc(O)nc1

bond	radicals formed	enthalpy of homolysis (kJ/mol)
O-H	[O]c1cnc(O)nc1 + [H]	359
O-H	[O]c1ncc(O)cn1 + [H]	406
C-H	Oc1[c]nc(O)nc1 + [H]	443
C-O	[OH] + Oc1nc[c]cn1	464
C-O	Oc1cn[c]nc1 + [OH]	490

## C#Cc1nc(F)n[nH]1

bond	radicals formed	enthalpy of homolysis (kJ/mol)
N-H	C#CC1=NC(F)=N[N]1 + [H]	427
C-F	C#Cc1n[c]n[nH]1 + [F]	552
C-H	[C]#Cc1nc(F)n[nH]1 + [H]	555
C-C	[C]#C + Fc1n[c][nH]n1	602

## CC#CC=CCC#N

bond	radicals formed	enthalpy of homolysis (kJ/mol)
C-H	CC#CC=C[CH]C#N + [H]	325
C-H	[CH2]C#CC=CCC#N + [H]	368
C-C	[CH]=CC#CC + [CH2]C#N	402
C-C	[CH2]C=CC#CC + [C]#N	424
C-H	CC#C[C]=CCC#N + [H]	427
C-H	CC#CC=[C]CC#N + [H]	470
C-C	[CH3] + [C]#CC=CCC#N	522
C-C	[C]#CC + [CH]=CCC#N	582